**Conformers, computed (gas phase, atoms numbered as in the SMILES, hydrogens last, ±0.004 eV)**

**C#Cc1ccc2ccc(C3CC3)cc2n1**

| conformer | shape | energy above the lowest (eV) |
| --- | --- | --- |
| 1 | C8-C9-C10-C11 -35° | 0.000 |
| 2 | C8-C9-C10-C11 146° | 0.007 |

**CC(=O)c1cccc(NCC(C)(C)C)c1**

| conformer | shape | energy above the lowest (eV) |
| --- | --- | --- |
| 1 | C1-C2-C4-C5 1°; C7-C8-N9-C10 -162°; C8-N9-C10-C11 -110°; N9-C10-C11-C12 -61° | 0.000 |
| 2 | C1-C2-C4-C5 1°; C7-C8-N9-C10 167°; C8-N9-C10-C11 -179°; N9-C10-C11-C12 -60° | 0.002 |
| 3 | C1-C2-C4-C5 -3°; C7-C8-N9-C10 -16°; C8-N9-C10-C11 -178°; N9-C10-C11-C12 -179° | 0.011 |
| 4 | C1-C2-C4-C5 0°; C7-C8-N9-C10 -21°; C8-N9-C10-C11 111°; N9-C10-C11-C12 179° | 0.015 |
| 5 | C1-C2-C4-C5 3°; C7-C8-N9-C10 19°; C8-N9-C10-C11 88°; N9-C10-C11-C12 59° | 0.027 |